**Isomers (computed, isolated molecules, 298.15 K)**

C9H10BrN9O (±0.3 kcal/mol)

| isomer | enthalpy above the lowest of these (kcal/mol) |
| --- | --- |
| CN(C)[C@H](C/N=C(\C#N)c1n[nH]nc1Br)c1nnno1 | 0.0 |
| CN(C)[C@H](C/N=C(/C#N)c1n[nH]nc1Br)c1nnno1 | 3.5 |

C7H13N3O2 (±0.5 kcal/mol)

| isomer | enthalpy above the lowest of these (kcal/mol) |
| --- | --- |
| CC(=O)N[C@H]1CCN(C(N)=O)C1 | 0.0 |
| CC(=O)NN1CC[C@H](C(N)=O)C1 | 28.4 |
| O=[N+]([O-])N1CCN(C2CC2)CC1 | 129.7 |

C17H21N3O3S (±0.3 kcal/mol)

| isomer | enthalpy above the lowest of these (kcal/mol) |
| --- | --- |
| Cc1ccc(/C=N/c2nnc(S(=O)(=O)C3(C)CCCCC3)o2)cc1 | 0.0 |
| Cc1ccc(/C=N\c2nnc(S(=O)(=O)C3(C)CCCCC3)o2)cc1 | 4.8 |

C13H14O2S (±0.3 kcal/mol)

| isomer | enthalpy above the lowest of these (kcal/mol) |
| --- | --- |
| C=C[C@H](OC(C)=O)S/C=C/c1ccccc1 | 0.0 |
| C=C[C@H](OC(C)=O)S/C=C\c1ccccc1 | 0.5 |

C6H7FO2 (±0.19 kcal/mol)

| isomer | enthalpy above the lowest of these (kcal/mol) |
| --- | --- |
| CC(=O)CC(=O)/C=C/F | 0.0 |
| CC(=O)CC(=O)/C=C\F | 1.6 |

C6H13N3O3 (±0.5 kcal/mol)

| isomer | enthalpy above the lowest of these (kcal/mol) |
| --- | --- |
| COC(=O)[C@H](N)C(=O)NCCN | 0.0 |
| CC(C)[C@H](N)C(=O)NC[N+](=O)[O-] | 56.3 |